**Proton affinities, calculated (isolated molecules, 298.15 K, ±0.02 eV)**

C#CCNS(=O)(=O)CC#N:

| ion formed | atom | proton affinity (eV) |
| --- | --- | --- |
| C#CCNS(=O)(=O)CC#[NH+] | N | 8.048 |
| C#CCNS(=O)(=[OH+])CC#N | O | 7.880 |

C#CCNS(=O)(=O)CC(=O)OC:

| ion formed | atom | proton affinity (eV) |
| --- | --- | --- |
| C#CCNS(=O)(=O)CC(=[OH+])OC | O | 8.746 |
| C#CCNS(=O)(=[OH+])CC(=O)OC | O | 8.634 |

C#CCNS(=O)(=O)CC(C)(C)C:

| ion formed | atom | proton affinity (eV) |
| --- | --- | --- |
| C#CCNS(=O)(=[OH+])CC(C)(C)C | O | 8.533 |

C#CCNS(=O)(=O)CC(C)=O:

| ion formed | atom | proton affinity (eV) |
| --- | --- | --- |
| C#CCNS(=O)(=O)CC(C)=[OH+] | O | 8.700 |
| C#CCNS(=O)(=[OH+])CC(C)=O | O | 8.618 |

C#CCNS(=O)(=O)CC=C:

| ion formed | atom | proton affinity (eV) |
| --- | --- | --- |
| C#CCNS(=O)(=[OH+])CC=C | O | 8.427 |

C#CCNS(=O)(=O)CCC:

| ion formed | atom | proton affinity (eV) |
| --- | --- | --- |
| C#CCNS(=O)(=[OH+])CCC | O | 8.483 |

C#CCNS(=O)(=O)CCO:

| ion formed | atom | proton affinity (eV) |
| --- | --- | --- |
| C#CCNS(=O)(=[OH+])CCO | O | 8.687 |

C#CCNS(=O)(=O)CCc1ccccc1:

| ion formed | atom | proton affinity (eV) |
| --- | --- | --- |
| C#CCNS(=O)(=[OH+])CCc1ccccc1 | O | 8.750 |